Vibrations (calculated, gas phase, harmonic)

C=C(C)[C@@H](C=O)CC(F)F, C7H10F2O:

Vibrational wavenumbers, cm⁻¹: 48, 54, 77, 105, 130, 189, 207, 260, 284, 352, 440, 445, 516, 540, 575, 662, 730, 823, 890, 903, 929, 977, 999, 1047, 1063, 1098, 1118, 1147, 1155, 1250, 1251, 1311, 1328, 1376, 1409, 1415, 1421, 1443, 1457, 1477, 1492, 1503, 1700, 1774, 2943, 3033, 3050, 3068, 3094, 3122, 3135, 3137, 3145, 3235
Zero-point energy: 100.5 kcal/mol
Entropy at 298.15 K (vibrations below 60 cm^-1 counted as 60): 435.8 J/(mol K)
Rotational constants (GHz): 1.894, 0.785, 0.717

C=C(C)[C@@H](C=O)CCC, C8H14O:

Vibrational wavenumbers, cm⁻¹: 59, 66, 85, 105, 133, 190, 217, 247, 287, 304, 350, 432, 486, 553, 680, 732, 739, 765, 874, 914, 921, 928, 986, 1009, 1026, 1065, 1078, 1101, 1138, 1168, 1248, 1267, 1298, 1321, 1337, 1359, 1405, 1416, 1419, 1419, 1454, 1484, 1494, 1498, 1506, 1508, 1518, 1698, 1775, 2921, 3016, 3025, 3032, 3035, 3047, 3059, 3088, 3093, 3109, 3116, 3131, 3142, 3231
Zero-point energy: 127.4 kcal/mol
Entropy at 298.15 K (vibrations below 60 cm^-1 counted as 60): 432.7 J/(mol K)
Rotational constants (GHz): 1.776, 1.168, 0.863

C=C(C)[C@@H](C=O)CCC#N, C8H11NO:

Vibrational wavenumbers, cm⁻¹: 41, 52, 73, 102, 150, 180, 192, 233, 288, 339, 368, 408, 474, 535, 580, 681, 729, 741, 832, 877, 920, 937, 976, 1001, 1034, 1046, 1077, 1082, 1137, 1201, 1247, 1292, 1308, 1342, 1367, 1392, 1416, 1422, 1458, 1477, 1485, 1495, 1505, 1699, 1776, 2296, 2936, 3029, 3031, 3065, 3072, 3089, 3113, 3122, 3134, 3145, 3236
Zero-point energy: 109.0 kcal/mol
Entropy at 298.15 K (vibrations below 60 cm^-1 counted as 60): 438.7 J/(mol K)
Rotational constants (GHz): 1.673, 0.979, 0.796